Computed geometry (isolated molecules, Å, at the energy minimum)

9
C3H2N4
N -1.497 -1.758 -0.296
C 0.460 2.300 0.564
H 1.605 -1.082 -0.477
H 0.752 3.294 0.795
N -1.528 -0.523 0.037
C 0.123 1.179 0.300
N -0.222 -2.181 -0.557
C 0.538 -1.138 -0.368
N -0.232 -0.091 0.002

Structure: C#Cn1cnnn1

42
C14H19ClN6OS
C 1.125 2.035 -1.103
H 2.643 -2.260 -2.188
H 0.617 -1.779 1.462
C 1.934 3.279 -2.725
C 0.250 -1.019 -2.562
H -0.485 -0.228 -2.406
C -0.271 -1.988 -0.342
C 1.869 -2.596 -1.496
H -2.118 0.222 5.498
H -0.584 -3.355 2.687
H -3.086 2.631 -2.167
C -2.197 0.609 4.489
N 1.699 2.003 -2.268
H -0.780 -2.794 -0.878
N 0.181 -2.523 0.930
Cl 1.613 5.958 -2.163
H 2.045 -0.624 0.373
H -0.249 -1.856 -3.051
C -1.940 1.931 -0.346
H -1.386 -3.877 1.205
C 1.634 -0.324 -0.591
C -2.546 2.300 -1.316
H 2.394 3.430 -3.688
S 0.842 3.628 -0.450
C 0.020 0.951 0.726
N -1.808 1.344 1.963
O -0.950 0.301 3.861
N 0.283 0.437 1.905
H -1.727 -2.272 1.869
H 2.454 -0.033 -1.242
N 0.831 0.893 -0.380
H 1.368 -3.457 -1.940
H 1.018 -0.632 -3.230
C -0.859 0.695 2.601
H 2.336 -2.925 -0.570
H -3.016 0.129 3.956
C -0.938 -3.023 1.714
H -2.359 1.684 4.501
N -1.228 1.504 0.715
C 0.861 -1.479 -1.241
C 1.533 4.274 -1.897
H -1.025 -1.190 -0.216

Structure: C#Cn1nc(OC)nc1N(CC(C)(C)CNC)c1ncc(Cl)s1

32
C12H15N3SSi
H 1.658 0.461 -3.023
C -0.370 2.159 2.511
H 2.320 0.289 2.769
C 0.639 -2.375 1.976
C -2.393 1.340 -2.497
H 2.883 -0.392 -0.710
C 1.220 1.456 -3.029
H 1.924 1.381 1.443
H 1.968 2.182 -3.337
C 0.321 1.060 2.818
H -0.028 0.436 3.634
H -0.236 -2.149 2.586
C -1.712 0.542 -1.545
H 2.417 -2.097 -0.784
C 2.624 -1.266 -0.110
H 3.494 -1.530 0.493
H 1.447 -2.695 2.636
C -0.303 -0.433 -0.122
H 0.378 -3.210 1.325
C -3.495 -1.081 -1.227
S 0.714 1.931 -1.357
H -1.257 2.437 3.062
N -2.923 1.999 -3.288
H -0.059 2.811 1.704
N -1.412 -1.171 -0.111
C -4.597 -1.494 -1.471
C -0.443 0.665 -1.019
H -5.568 -1.866 -1.681
N -2.265 -0.578 -0.985
C 1.527 0.583 2.074
H 0.376 1.499 -3.712
Si 1.154 -0.896 0.975

Structure: C#Cn1nc([Si](C)(C)CC=C)c(SC)c1C#N

42
C15H21N5S
H 0.089 1.149 0.042
H -2.303 1.376 -0.441
H 3.728 3.101 -0.678
H 0.362 -1.171 -0.967
C 3.536 1.204 0.253
H -0.152 1.777 -1.562
S -3.039 0.205 2.113
C 3.863 1.517 -2.133
N 3.763 1.162 1.556
H 2.689 -0.796 5.442
H 5.236 2.188 -0.588
N -2.033 -0.717 -0.187
C 4.162 2.104 -0.753
C -4.978 -1.664 1.163
H 4.108 2.242 -2.907
N 2.439 1.197 -2.234
C 2.069 0.003 -1.467
C -3.442 -1.021 -0.243
H -3.151 -2.873 0.901
H -3.827 -0.811 -1.240
C -1.753 0.540 -0.894
C 2.848 -0.178 3.272
H -4.891 0.532 0.641
C 2.764 -0.507 4.424
H 2.190 1.048 -3.203
C 0.569 -0.254 -1.518
C -1.677 -0.677 1.210
H 0.282 -0.445 -2.556
H 4.494 0.630 -2.291
N 2.192 -0.399 1.018
H -5.966 -1.684 0.701
C -0.273 0.882 -0.952
H -0.738 -0.160 1.383
C -3.915 -2.385 0.301
H -2.132 0.408 -1.910
H -1.596 -1.685 1.606
H 2.583 -0.890 -1.857
C 2.568 0.239 -0.078
C -4.267 -0.319 0.901
H -5.062 -1.968 2.202
N 2.935 0.188 1.974
H -4.276 -3.091 -0.443

Structure: C#Cn1nc2c(n1)[C@@H](CCCN1CS[C@@H]3CC[C@@H]31)NCC2

42
C15H21N5S
C -3.893 -2.009 0.432
H -1.660 -3.623 -0.929
C -1.709 0.217 1.333
C -0.457 -0.231 2.076
N 4.186 1.531 -1.393
H -1.785 -2.305 1.129
N 3.839 0.269 -1.702
C 0.791 -0.301 1.200
H 1.495 4.190 1.246
N 2.698 -0.178 -1.149
S -4.571 -0.448 -0.158
H -2.585 0.126 1.988
H 3.741 3.323 0.912
C -2.329 -1.872 0.294
C 5.251 -1.183 -3.256
H -4.571 -3.142 -1.381
C 4.588 -0.500 -2.523
H -3.920 -4.143 -0.069
C 1.601 3.337 0.578
H -2.856 1.190 -0.709
C -3.845 -3.181 -0.574
H 0.198 1.121 -0.276
H 0.931 3.503 -0.269
H -0.303 0.474 2.893
H 0.710 -1.126 0.493
H -4.301 -2.220 1.417
C 3.207 1.918 -0.591
C 2.288 0.862 -0.438
N 1.130 2.139 1.271
H 5.834 -1.786 -3.904
H -1.603 1.273 1.083
C 1.048 0.964 0.396
H -2.298 -2.271 -1.868
H 1.665 -0.507 1.825
C -2.906 0.106 -0.762
C 3.048 3.241 0.071
H 3.279 4.053 -0.618
H -2.791 -0.212 -1.794
H 1.755 1.929 2.043
N -1.906 -0.509 0.073
H -0.612 -1.208 2.538
C -2.384 -2.812 -0.929

Structure: C#Cn1nc2c(n1)[C@@H](CCCN1CS[C@H]3CC[C@H]31)NCC2

18
C6H6N4OS
C -0.355 -3.173 0.663
H 2.222 1.823 0.485
O -0.936 3.579 -0.958
H -2.742 0.465 1.115
C -0.818 0.122 -0.005
H 0.342 -5.316 0.851
S 1.026 1.538 -1.594
H 3.241 1.275 -0.861
C 2.287 1.141 -0.357
N -0.775 -1.892 0.551
N -1.262 2.369 -0.426
C -0.440 1.395 -0.613
N -0.089 -0.978 -0.146
H 2.177 0.111 -0.038
C 0.015 -4.310 0.762
H -0.050 3.483 -1.362
N -1.900 -1.453 1.135
C -1.943 -0.178 0.797

Structure: C#Cn1ncc(/C(=N/O)SC)n1